Conformers of O=C(O[C@@H]1CCCNC1)[C@H]1CCCSCC1 (computed, isolated molecules, atoms numbered as in the SMILES, hydrogens last, ±0.1 kcal/mol)

{"conformer": "1", "shape": "O1-C2-O3-C4 -2°; C2-O3-C4-C5 -157°; O1-C2-C10-C11 -20°; O3 on C4 axial", "energy_above_the_lowest_kcal_per_mol": 0.00}
{"conformer": "2", "shape": "O1-C2-O3-C4 2°; C2-O3-C4-C5 -157°; O1-C2-C10-C11 -97°; O3 on C4 axial", "energy_above_the_lowest_kcal_per_mol": 0.70}
{"conformer": "3", "shape": "O1-C2-O3-C4 2°; C2-O3-C4-C5 -157°; O1-C2-C10-C11 119°; O3 on C4 axial", "energy_above_the_lowest_kcal_per_mol": 1.06}
{"conformer": "4", "shape": "O1-C2-O3-C4 -2°; C2-O3-C4-C5 -78°; O1-C2-C10-C11 -15°", "energy_above_the_lowest_kcal_per_mol": 5.57}